# Conformers, computed (isolated molecules, atoms numbered as in the SMILES, hydrogens last, ±0.1 kcal/mol)

## N#CC/C=C(\O)C[N+](=O)[O-]

conformer: shape | relative energy (kcal/mol)
- 1: C2-C3-C4-C5 122°; C4-C5-O6-H14 160°; C4-C5-C7-N8 -124°; C5-C7-N8-O9 -56°; hydrogen bond O6-H···O9 1.95 Å | 0.00
- 2: C2-C3-C4-C5 133°; C4-C5-O6-H14 -157°; C4-C5-C7-N8 124°; C5-C7-N8-O9 54°; hydrogen bond O6-H···O9 1.94 Å | 0.17
- 3: C2-C3-C4-C5 0°; C4-C5-O6-H14 0°; C4-C5-C7-N8 -1°; C5-C7-N8-O9 89°; hydrogen bond O6-H···N1 2.18 Å | 2.80

## N#CC/C=C(\O)Cc1ccncc1

- 1: C2-C3-C4-C5 1°; C4-C5-O6-H17 0°; C4-C5-C7-C8 -1°; C5-C7-C8-C9 90°; hydrogen bond O6-H···N1 2.21 Å | 0.00
- 2: C2-C3-C4-C5 121°; C4-C5-O6-H17 -162°; C4-C5-C7-C8 124°; C5-C7-C8-C9 123° | 0.06
- 3: C2-C3-C4-C5 -121°; C4-C5-O6-H17 -165°; C4-C5-C7-C8 126°; C5-C7-C8-C9 120° | 0.33
- 4: C2-C3-C4-C5 -8°; C4-C5-O6-H17 1°; C4-C5-C7-C8 109°; C5-C7-C8-C9 77°; hydrogen bond O6-H···N1 2.21 Å | 0.52
- 5: C2-C3-C4-C5 -14°; C4-C5-O6-H17 6°; C4-C5-C7-C8 -114°; C5-C7-C8-C9 45°; hydrogen bond O6-H···N1 2.23 Å | 0.76

## N#CCC/C(O)=C\c1cccs1

- 1: C2-C3-C4-C5 66°; C3-C4-C5-O6 61°; C4-C5-O6-H17 -178°; C5-C7-C8-C9 57° | 0.00
- 2: C2-C3-C4-C5 -178°; C3-C4-C5-O6 70°; C4-C5-O6-H17 -178°; C5-C7-C8-C9 43° | 0.88
- 3: C2-C3-C4-C5 179°; C3-C4-C5-O6 54°; C4-C5-O6-H17 179°; C5-C7-C8-C9 -49° | 1.15
- 4: C2-C3-C4-C5 -61°; C3-C4-C5-O6 -54°; C4-C5-O6-H17 177°; C5-C7-C8-C9 51° | 1.26
- 5: C2-C3-C4-C5 -66°; C3-C4-C5-O6 76°; C4-C5-O6-H17 -19°; C5-C7-C8-C9 44° | 2.21

## N#Cc1ccc(/C=C(/O)CB(O)O)cc1

- 1: C5-C6-C7-C8 -145°; C7-C8-O9-H19 3°; C7-C8-C10-B11 -109°; C8-C10-B11-O12 -45°; C10-B11-O12-H22 2° | 0.00
- 2: C5-C6-C7-C8 44°; C7-C8-O9-H19 5°; C7-C8-C10-B11 124°; C8-C10-B11-O12 -154°; C10-B11-O12-H22 -177° | 0.80
- 3: C5-C6-C7-C8 45°; C7-C8-O9-H19 4°; C7-C8-C10-B11 122°; C8-C10-B11-O12 -151°; C10-B11-O12-H22 3° | 3.57
- 4: C5-C6-C7-C8 142°; C7-C8-O9-H19 -1°; C7-C8-C10-B11 97°; C8-C10-B11-O12 167°; C10-B11-O12-H22 -3° | 3.96
- 5: C5-C6-C7-C8 139°; C7-C8-O9-H19 -3°; C7-C8-C10-B11 -123°; C8-C10-B11-O12 46°; C10-B11-O12-H22 179° | 6.10

## N#Cc1ccc(/C=C(\O)CB(O)O)cc1

- 1: C5-C6-C7-C8 138°; C7-C8-O9-H19 -4°; C7-C8-C10-B11 119°; C8-C10-B11-O12 33°; C10-B11-O12-H22 0° | 0.00
- 2: C5-C6-C7-C8 -139°; C7-C8-O9-H19 7°; C7-C8-C10-B11 121°; C8-C10-B11-O12 -148°; C10-B11-O12-H22 -178° | 0.05
- 3: C5-C6-C7-C8 138°; C7-C8-O9-H19 -5°; C7-C8-C10-B11 118°; C8-C10-B11-O12 31°; C10-B11-O12-H22 0° | 2.82
- 4: C5-C6-C7-C8 -41°; C7-C8-O9-H19 -4°; C7-C8-C10-B11 93°; C8-C10-B11-O12 -27°; C10-B11-O12-H22 3° | 4.05

## N#Cc1ccc(/C=C(/O)CC(N)=O)cc1

- 1: C5-C6-C7-C8 139°; C7-C8-O9-H19 160°; C7-C8-C10-C11 -135°; C8-C10-C11-N12 136°; C10-C11-N12-H22 179°; hydrogen bond O9-H···O13 1.79 Å | 0.00
- 2: C5-C6-C7-C8 134°; C7-C8-O9-H19 -157°; C7-C8-C10-C11 129°; C8-C10-C11-N12 -133°; C10-C11-N12-H22 -177°; hydrogen bond O9-H···O13 1.87 Å | 0.44
- 3: C5-C6-C7-C8 148°; C7-C8-O9-H19 -4°; C7-C8-C10-C11 100°; C8-C10-C11-N12 64°; C10-C11-N12-H22 -12° | 0.97